Computed acidities (gas phase, 298.15 K, ±0.6 kcal/mol)

O=C1CC(C2CC2)CCN1O:

ion formed: atom | deprotonation enthalpy (kcal/mol)
O=C1CC(C2CC2)CCN1[O-]: O | 362.4
O=C1[CH-]C(C2CC2)CCN1O: C | 364.8

COCC(=O)N1CCCC1(NC(C)=O)S(C)(=O)=O:

COCC(=O)N1CCCC1([N-]C(C)=O)S(C)(=O)=O: N | 341.9
CO[CH-]C(=O)N1CCCC1(NC(C)=O)S(C)(=O)=O: C | 350.0
[CH2-]S(=O)(=O)C1(NC(C)=O)CCCN1C(=O)COC: C | 356.0
[CH2-]C(=O)NC1(S(C)(=O)=O)CCCN1C(=O)COC: C | 360.6